Reaction enthalpies from bond strengths, calculated (gas phase, 298.15 K, bond dissociation enthalpies in kJ/mol, ±2 kJ/mol):

NCCC(=O)NCc1ccccc1 + C → CCc1ccccc1 + NCCC(N)=O
Broken: C-N in NCCC(=O)NCc1ccccc1 354.9, C-H in C 438.0
Formed: C-C in CCc1ccccc1 324.2, N-H in NCCC(N)=O 472.9
ΔH = 792.9 - 797.1 = -4.2 kJ/mol